## Heats of reaction (computed, gas phase, 298.15 K, ±4 kJ/mol)

reaction	type	reaction enthalpy (kJ/mol)	Gibbs energy of reaction (kJ/mol)	log10 K
CC(C)c1ccc(Cc2ccccc2)cc1 + ClCl (chlorine) -> CC(C)c1ccc(Cc2ccccc2Cl)cc1 + Cl (hydrogen chloride)	chlorination of the aromatic ring	-126.4	-122.8	21.5
CC(C)c1ccc(Cc2ccccc2)cc1 + O[N+](=O)[O-] (nitric acid) -> CC(C)c1ccc(Cc2ccccc2[N+](=O)[O-])cc1 + O (water)	nitration of the aromatic ring with nitric acid	-120.6	-112.1	19.6
CC(C)c1ccc(Cc2ccccc2)cc1 + O[N+](=O)[O-] (nitric acid) -> CC(C)c1ccc(Cc2ccc([N+](=O)[O-])cc2)cc1 + O (water)	nitration of the aromatic ring with nitric acid	-130.7	-123.8	21.7
CC(C)c1ccc(Cc2ccccc2)cc1 + C (methane) -> Cc1ccc(C(C)C)cc1 + Cc1ccccc1 (toluene)	exchange of groups with methane	11.2	-5.3	0.9
CC(C)c1ccc(Cc2ccccc2)cc1 + C (methane) -> CC (ethane) + CCc1ccc(Cc2ccccc2)cc1	exchange of groups with methane	15.9	10.4	-1.8
CC(C)c1ccc(Cc2ccccc2)cc1 + ClCl (chlorine) -> CC(C)(Cl)c1ccc(Cc2ccccc2)cc1 + Cl (hydrogen chloride)	chlorination of a saturated carbon	-130.9	-125.1	21.9
CC(C)c1ccc(Cc2ccccc2)cc1 + ClCl (chlorine) -> CC(C)c1ccc(C(Cl)c2ccccc2)cc1 + Cl (hydrogen chloride)	chlorination of a saturated carbon	-118.1	-115.3	20.2
CC(C)c1ccc(Cc2ccccc2)cc1 + ClCl (chlorine) -> CC(C)c1ccc(Cc2ccccc2)cc1Cl + Cl (hydrogen chloride)	chlorination of the aromatic ring	-124.1	-120.1	21.0